Isomers (calculated, isolated molecules, 298.15 K):

**C5H11BrN2O (±0.8 kJ/mol)**

isomer: relative enthalpy (kJ/mol)
CN[C@]1(C)ONC[C@@H]1Br: 0
CN[C@]1(C)ONC[C@H]1Br: 8

**C18H25N3S (±1.3 kJ/mol)**

SC1(/N=C/c2cc3c(cn2)[C@H]2CCCC[C@H]2NC3)CCCC1: 0
SC1(/N=C/c2cc3c(cn2)[C@H]2CCCC[C@@H]2NC3)CCCC1: 11
SC1(/N=C\c2cc3c(cn2)[C@H]2CCCC[C@H]2NC3)CCCC1: 40
SC1(/N=C\c2cc3c(cn2)[C@H]2CCCC[C@@H]2NC3)CCCC1: 41

**C10H20NO2PS (±3 kJ/mol)**

CO[C@H]1CS[C@H](P(C)C)[C@H]1CNC(C)=O: 0
CP(C)[C@]1(O[C@H]2COCSC2)CCCN1: 109

**C9H14ClNSSi (±1 kJ/mol)**

C[Si](C)(C)[C@H]1c2scnc2C[C@@H]1Cl: 0
C[Si](C)(C)[C@H]1c2scnc2C[C@H]1Cl: 2

**C10H11ClS (±2 kJ/mol)**

ClC[C@H]1CCC=C1c1cccs1: 0
S=C(CCl)CCc1ccccc1: 7
CS[C@H]1C[C@H]1c1ccc(Cl)cc1: 44
ClC/C=C/[C@H]1C[C@H]1c1cccs1: 112

**C9H14O3S (±2 kJ/mol)**

CC(C)(C)c1ccc(S(C)(=O)=O)o1: 0
CC(C)(C)c1cocc1S(C)(=O)=O: 8
C=C/C=C(/C(=O)S(C)(=O)=O)C(C)C: 67